## Calculated tautomeric equilibria (gas phase, 298.15 K, machine-learned potential, ±0.5 kcal/mol)

| tautomer A | tautomer B | ΔH (A to B) (kcal/mol) | ΔG (A to B) (kcal/mol) | B at equilibrium (%) |
| --- | --- | --- | --- | --- |
| NC(N=C(O)c1ccccc1)c1ccccc1 | NC(NC(=O)c1ccccc1)c1ccccc1 | -10.0 | -10.4 | >99 |
| NC=CC(O)=CC1CCC1 | NC=CC(=O)CC1CCC1 | -16.9 | -16.8 | >99 |
| N=CCC(=O)CC1CCC1 | NC=CC(=O)CC1CCC1 | -9.6 | -9.1 | >99 |
| N=CCC(O)=CC1CCC1 | NC=CC(=O)CC1CCC1 | -17.6 | -17.4 | >99 |
| N=CC=C(O)CC1CCC1 | NC=CC(=O)CC1CCC1 | -6.5 | -7.3 | >99 |